Calculated positions (Å), relaxed molecules. Atoms in the order of the SMILES, hydrogens last

19
C8H8F2O
C -0.749 1.728 -2.781
O -1.403 0.759 -1.984
C -0.729 0.299 -0.900
C -1.396 -0.661 -0.135
C -0.795 -1.192 0.990
C 0.483 -0.777 1.369
C 1.112 -1.322 2.614
F 2.468 -1.303 2.515
F 0.739 -2.614 2.811
C 1.141 0.176 0.608
C 0.545 0.719 -0.530
H 0.173 1.329 -3.207
H -1.440 1.973 -3.581
H -0.525 2.626 -2.206
H -2.382 -0.977 -0.446
H -1.312 -1.942 1.572
H 0.849 -0.770 3.516
H 2.135 0.494 0.888
H 1.083 1.451 -1.110

Bonds of each atom but hydrogen, with their lengths:
C1: O2 1.415, H12 1.091, H13 1.085, H14 1.090
O2: C1 1.415, C3 1.357
C3: O2 1.357, C4 1.397, C11 1.392
C4: C3 1.397, C5 1.382, H15 1.081
C5: C4 1.382, C6 1.396, H16 1.081
C6: C5 1.396, C7 1.498, C10 1.386
C7: C6 1.498, F8 1.360, F9 1.359, H17 1.090
F8: C7 1.360
F9: C7 1.359
C10: C6 1.386, C11 1.395, H18 1.081
C11: C3 1.392, C10 1.395, H19 1.078

Aromatic bonds: C3:C4, C3:C11, C4:C5, C5:C6, C6:C10, C10:C11

SMILES: COc1ccc(C(F)F)cc1

19
C8H10O
C -1.720 3.791 -0.350
C -1.512 2.510 -0.681
C -0.549 1.669 -0.001
C -0.338 0.378 -0.310
C 0.676 -0.412 0.427
O 1.416 0.119 1.240
C 0.806 -1.879 0.182
C -0.067 -2.557 -0.573
C 1.956 -2.542 0.875
H -1.167 4.252 0.457
H -2.443 4.398 -0.873
H -2.076 2.063 -1.491
H 0.036 2.106 0.800
H -0.904 -0.083 -1.106
H -0.909 -2.086 -1.057
H 0.038 -3.625 -0.710
H 1.885 -2.396 1.951
H 1.972 -3.608 0.656
H 2.900 -2.097 0.564

Bonds of each atom but hydrogen, with their lengths:
C1: C2 1.339, H10 1.081, H11 1.079
C2: C1 1.339, C3 1.448, H12 1.084
C3: C2 1.448, C4 1.344, H13 1.084
C4: C3 1.344, C5 1.482, H14 1.080
C5: C4 1.482, O6 1.221, C7 1.493
O6: C5 1.221
C7: C5 1.493, C8 1.339, C9 1.497
C8: C7 1.339, H15 1.079, H16 1.082
C9: C7 1.497, H17 1.088, H18 1.088, H19 1.089

Double bonds: C1=C2, C3=C4, C5=O6, C7=C8

SMILES: C=C/C=C/C(=O)C(=C)C

33
C14H16O3
C -0.563 2.397 -1.008
C -0.223 1.635 -2.046
C 0.141 0.186 -1.916
O -0.727 -0.615 -2.711
C -1.940 -0.928 -2.029
C -1.722 -2.057 -1.070
C -1.573 -1.917 0.244
O -1.742 -0.702 0.867
C -0.768 -0.339 1.763
C -1.115 0.636 2.694
C -0.162 1.091 3.593
C 1.133 0.576 3.572
C 1.466 -0.395 2.637
C 0.524 -0.858 1.722
C 1.543 -0.088 -2.368
C 2.652 0.104 -1.440
O 2.179 -1.211 -1.754
H -0.588 1.993 -0.003
H -0.820 3.439 -1.133
H -0.210 2.041 -3.052
H 0.077 -0.112 -0.866
H -2.648 -1.217 -2.803
H -2.325 -0.046 -1.515
H -1.611 -3.054 -1.474
H -1.347 -2.741 0.910
H -2.126 1.019 2.697
H -0.433 1.846 4.318
H 1.870 0.931 4.276
H 2.469 -0.797 2.607
H 0.799 -1.590 0.975
H 1.723 0.000 -3.434
H 3.635 0.341 -1.821
H 2.435 0.437 -0.430

Bonds of each atom but hydrogen, with their lengths:
C1: C2 1.332, H18 1.083, H19 1.080
C2: C1 1.332, C3 1.500, H20 1.085
C3: C2 1.500, O4 1.424, C15 1.498, H21 1.093
O4: C3 1.424, C5 1.426
C5: O4 1.426, C6 1.497, H22 1.088, H23 1.091
C6: C5 1.497, C7 1.330, H24 1.081
C7: C6 1.330, O8 1.376, H25 1.083
O8: C7 1.376, C9 1.372
C9: O8 1.372, C10 1.392, C14 1.393
C10: C9 1.392, C11 1.387, H26 1.081
C11: C10 1.387, C12 1.394, H27 1.081
C12: C11 1.394, C13 1.389, H28 1.079
C13: C12 1.389, C14 1.392, H29 1.081
C14: C9 1.393, C13 1.392, H30 1.081
C15: C3 1.498, C16 1.459, O17 1.429, H31 1.085
C16: C15 1.459, O17 1.432, H32 1.081, H33 1.085
O17: C15 1.429, C16 1.432

Double bonds: C1=C2, C6=C7
Aromatic bonds: C9:C10, C9:C14, C10:C11, C11:C12, C12:C13, C13:C14

SMILES: C=C[C@@H](OC/C=C\Oc1ccccc1)[C@H]1CO1

26
C11H11F3O
O 0.777 -3.265 0.173
C -0.499 -2.819 0.592
C -1.262 -2.115 -0.527
C -0.537 -0.881 -0.988
C 0.222 -0.884 -2.157
C 0.919 0.254 -2.552
C 0.875 1.401 -1.775
C 0.153 1.413 -0.576
C 0.151 2.644 0.227
C 0.165 2.792 1.557
C 0.253 1.712 2.587
F 1.017 0.681 2.220
F 0.776 2.207 3.716
F -0.953 1.209 2.912
C -0.562 0.275 -0.208
H 1.297 -2.493 -0.060
H -1.040 -3.710 0.906
H -0.413 -2.153 1.456
H -2.255 -1.850 -0.159
H -1.383 -2.808 -1.359
H 0.254 -1.778 -2.765
H 1.493 0.245 -3.468
H 1.411 2.289 -2.082
H 0.160 3.564 -0.346
H 0.142 3.783 1.984
H -1.162 0.287 0.693

Bonds of each atom but hydrogen, with their lengths:
O1: C2 1.415, H16 0.960
C2: O1 1.415, C3 1.526, H17 1.089, H18 1.094
C3: C2 1.526, C4 1.504, H19 1.092, H20 1.090
C4: C3 1.504, C5 1.394, C15 1.395
C5: C4 1.394, C6 1.392, H21 1.082
C6: C5 1.392, C7 1.386, H22 1.081
C7: C6 1.386, C8 1.400, H23 1.082
C8: C7 1.400, C9 1.470, C15 1.393
C9: C8 1.470, C10 1.338, H24 1.084
C10: C9 1.338, C11 1.495, H25 1.079
C11: C10 1.495, F12 1.335, F13 1.339, F14 1.347
F12: C11 1.335
F13: C11 1.339
F14: C11 1.347
C15: C4 1.395, C8 1.393, H26 1.083

Double bond: C9=C10
Aromatic bonds: C4:C5, C4:C15, C5:C6, C6:C7, C7:C8, C8:C15

SMILES: OCCc1cccc(/C=C\C(F)(F)F)c1

26
C9H13NO3
C -2.181 0.017 1.835
C -1.444 -1.085 1.987
O -0.281 -1.405 1.368
C 0.214 -0.461 0.419
C 0.811 0.716 1.136
C 1.005 1.943 0.644
C 0.603 2.353 -0.724
N 0.736 3.682 -0.975
O 0.193 1.574 -1.570
C 1.268 -1.195 -0.393
C 0.718 -2.395 -1.140
C -0.607 -2.224 -1.835
O 1.345 -3.428 -1.195
H -1.915 0.830 1.178
H -3.092 0.099 2.403
H -1.736 -1.877 2.662
H -0.594 -0.138 -0.234
H 1.129 0.506 2.152
H 1.470 2.692 1.273
H 0.990 4.333 -0.259
H 0.430 4.026 -1.866
H 2.083 -1.531 0.247
H 1.660 -0.495 -1.134
H -0.771 -3.059 -2.509
H -1.404 -2.200 -1.090
H -0.636 -1.279 -2.377

Bonds of each atom but hydrogen, with their lengths:
C1: C2 1.334, H14 1.079, H15 1.077
C2: C1 1.334, O3 1.356, H16 1.081
O3: C2 1.356, C4 1.427
C4: O3 1.427, C5 1.502, C10 1.520, H17 1.088
C5: C4 1.502, C6 1.336, H18 1.085
C6: C5 1.336, C7 1.484, H19 1.083
C7: C6 1.484, N8 1.359, O9 1.221
N8: C7 1.359, H20 1.000, H21 1.003
O9: C7 1.221
C10: C4 1.520, C11 1.517, H22 1.089, H23 1.092
C11: C10 1.517, C12 1.506, O13 1.210
C12: C11 1.506, H24 1.086, H25 1.091, H26 1.090
O13: C11 1.210

Double bonds: C1=C2, C5=C6, C7=O9, C11=O13

SMILES: C=CO[C@@H](/C=C\C(N)=O)CC(C)=O

17
C6H7FO3
O 1.961 3.021 1.456
C 2.506 1.966 1.243
C 1.792 0.780 0.680
O 2.586 -0.273 0.524
C 0.473 0.810 0.375
C -0.176 -0.370 -0.168
O 0.452 -1.416 -0.364
C -1.642 -0.289 -0.489
C -2.184 -1.588 -1.034
F -3.537 -1.424 -1.295
H 3.574 1.798 1.448
H 2.016 -0.988 0.152
H -0.075 1.723 0.545
H -1.797 0.518 -1.210
H -2.182 -0.002 0.415
H -1.691 -1.869 -1.961
H -2.075 -2.397 -0.316

Bonds of each atom but hydrogen, with their lengths:
O1: C2 1.206
C2: O1 1.206, C3 1.494, H11 1.100
C3: C2 1.494, O4 1.328, C5 1.354
O4: C3 1.328, H12 0.987
C5: C3 1.354, C6 1.452, H13 1.078
C6: C5 1.452, O7 1.236, C8 1.503
O7: C6 1.236
C8: C6 1.503, C9 1.509, H14 1.093, H15 1.091
C9: C8 1.509, F10 1.388, H16 1.087, H17 1.087
F10: C9 1.388

Double bonds: O1=C2, C3=C5, C6=O7

SMILES: O=C/C(O)=C/C(=O)CCF